## Vibrations of O=C(O)N(CCO)c1ccco1, C7H9NO4 (computed, gas phase, harmonic)

Vibrational wavenumbers, cm⁻¹: 17, 61, 89, 138, 152, 184, 257, 333, 342, 404, 431, 445, 504, 548, 603, 612, 666, 687, 728, 780, 805, 871, 875, 899, 913, 958, 1020, 1039, 1103, 1113, 1126, 1153, 1184, 1230, 1249, 1283, 1296, 1350, 1388, 1405, 1423, 1459, 1482, 1504, 1527, 1566, 1651, 1769, 3007, 3084, 3103, 3143, 3266, 3300, 3308, 3779, 3802
Zero-point energy: 103.5 kcal/mol
Entropy at 298.15 K (vibrations below 60 cm^-1 counted as 60): 434.5 J/(mol K)
Rotational constants (GHz): 1.498, 0.773, 0.557